# Bond strengths, calculated (gas phase, 298.15 K, from a machine-learned potential, ±0.6 kcal/mol)

## FC(F)(F)C1CCCC1Cl

bond	radicals formed	bond dissociation enthalpy (kcal/mol)
C-F	[F] + F[C](F)C1CCCC1Cl	127.8
C-H	FC(F)(F)C1C[CH]CC1Cl + [H]	98.0
C-H	FC(F)(F)C1CC[CH]C1Cl + [H]	97.8
C-H	FC(F)(F)C1[CH]CCC1Cl + [H]	97.8
C-H	FC(F)(F)[C]1CCCC1Cl + [H]	97.2
C-C	F[C](F)F + ClC1[CH]CCC1	95.8
C-H	FC(F)(F)C1CCC[C]1Cl + [H]	95.5
C-Cl	FC(F)(F)C1[CH]CCC1 + [Cl]	82.1

## OCc1cccc2cc(C3CC3)[nH]c12

bond	radicals formed	bond dissociation enthalpy (kcal/mol)
C-C	OCc1cccc2c[c][nH]c12 + [CH]1CC1	120.1
C-H	OCc1cccc2[c]c(C3CC3)[nH]c12 + [H]	119.6
C-H	OCc1[c]ccc2cc(C3CC3)[nH]c12 + [H]	113.0
C-H	OCc1cc[c]c2cc(C3CC3)[nH]c12 + [H]	113.0
C-H	OCc1c[c]cc2cc(C3CC3)[nH]c12 + [H]	113.0
C-H	OCc1cccc2cc(C3[CH]C3)[nH]c12 + [H]	108.4
O-H	[O]Cc1cccc2cc(C3CC3)[nH]c12 + [H]	105.1
C-C	[CH2]O + [c]1cccc2cc(C3CC3)[nH]c12	102.8
C-H	OCc1cccc2cc([C]3CC3)[nH]c12 + [H]	95.7
N-H	OCc1cccc2c1[N]C(C1CC1)=C2 + [H]	91.8
C-H	O[CH]c1cccc2cc(C3CC3)[nH]c12 + [H]	83.7
C-O	[OH] + [CH2]c1cccc2cc(C3CC3)[nH]c12	82.9

## O=S(=O)(Nc1cccc(Br)c1)c1ccncc1

bond	radicals formed	bond dissociation enthalpy (kcal/mol)
C-H	O=S(=O)(Nc1[c]c(Br)ccc1)c1ccncc1 + [H]	115.0
C-H	O=S(=O)(Nc1cccc(Br)c1)c1[c]cncc1 + [H]	114.9
C-H	O=S(=O)(Nc1cc[c]c(Br)c1)c1ccncc1 + [H]	114.8
C-H	O=S(=O)(Nc1[c]ccc(Br)c1)c1ccncc1 + [H]	114.3
C-H	O=S(=O)(Nc1c[c]cc(Br)c1)c1ccncc1 + [H]	113.2
C-H	O=S(=O)(Nc1cccc(Br)c1)c1c[c]ncc1 + [H]	107.9
C-N	[NH]S(=O)(=O)c1ccncc1 + Brc1c[c]ccc1	104.7
N-H	O=S(=O)([N]c1cccc(Br)c1)c1ccncc1 + [H]	92.1
C-S	O=[S](=O)Nc1cccc(Br)c1 + [c]1ccncc1	83.3
C-Br	O=S(=O)(Nc1c[c]ccc1)c1ccncc1 + [Br]	81.8
N-S	O=[S](=O)c1ccncc1 + [NH]c1cccc(Br)c1	62.7

## COC(=O)c1cccc(C(=O)NCC#N)c1

bond	radicals formed	bond dissociation enthalpy (kcal/mol)
C-H	COC(=O)c1[c]ccc(C(=O)NCC#N)c1 + [H]	114.1
C-H	COC(=O)c1c[c]cc(C(=O)NCC#N)c1 + [H]	113.3
C-H	COC(=O)c1[c]c(C(=O)NCC#N)ccc1 + [H]	112.0
C-H	COC(=O)c1cc[c]c(C(=O)NCC#N)c1 + [H]	111.7
C-C	[CH2]NC(=O)c1cccc(C(=O)OC)c1 + [C]#N	109.4
C-C	CO[C]=O + N#CCNC(=O)c1c[c]ccc1	108.3
N-H	COC(=O)c1cccc(C(=O)[N]CC#N)c1 + [H]	107.5
C-C	COC(=O)c1c[c]ccc1 + N#CCN[C]=O	102.9
C-O	C[O] + N#CCNC(=O)c1cccc([C]=O)c1	101.5
C-H	[CH2]OC(=O)c1cccc(C(=O)NCC#N)c1 + [H]	99.4
C-N	COC(=O)c1cccc([C]=O)c1 + N#CC[NH]	96.6
C-O	[CH3] + N#CCNC(=O)c1cccc(C([O])=O)c1	88.8
C-H	COC(=O)c1cccc(C(=O)N[CH]C#N)c1 + [H]	84.5
C-N	COC(=O)c1cccc(C([NH])=O)c1 + [CH2]C#N	84.1

## C=NCCl

bond	radicals formed	bond dissociation enthalpy (kcal/mol)
C-H	[CH]=NCCl + [H]	98.1
C-H	C=N[CH]Cl + [H]	81.0
C-Cl	[CH2]N=C + [Cl]	70.5
C-N	C=[N] + [CH2]Cl	70.2

## CC(=O)c1ccc(CO)cc1

bond	radicals formed	bond dissociation enthalpy (kcal/mol)
C-H	CC(=O)c1c[c]c(CO)cc1 + [H]	112.8
C-H	CC(=O)c1[c]cc(CO)cc1 + [H]	111.7
O-H	CC(=O)c1ccc(C[O])cc1 + [H]	104.9
C-C	CC(=O)c1cc[c]cc1 + [CH2]O	99.3
C-C	C[C]=O + OCc1cc[c]cc1	98.1
C-H	[CH2]C(=O)c1ccc(CO)cc1 + [H]	96.7
C-C	[CH3] + O=[C]c1ccc(CO)cc1	84.9
C-H	CC(=O)c1ccc([CH]O)cc1 + [H]	81.5
C-O	[CH2]c1ccc(C(C)=O)cc1 + [OH]	80.3

## CC(C)(C)c1ccc(C(F)(F)F)cn1

bond	radicals formed	bond dissociation enthalpy (kcal/mol)
C-F	CC(C)(C)c1ccc([C](F)F)cn1 + [F]	119.5
C-H	CC(C)(C)c1c[c]c(C(F)(F)F)cn1 + [H]	113.1
C-H	CC(C)(C)c1[c]cc(C(F)(F)F)cn1 + [H]	112.4
C-C	CC(C)(C)c1cc[c]cn1 + F[C](F)F	110.6
C-H	CC(C)(C)c1ccc(C(F)(F)F)[c]n1 + [H]	107.1
C-H	[CH2]C(C)(C)c1ccc(C(F)(F)F)cn1 + [H]	102.3
C-C	C[C](C)C + FC(F)(F)c1cc[c]nc1	97.0
C-C	[CH3] + C[C](C)c1ccc(C(F)(F)F)cn1	75.6

## CSc1ccc2ccc(N(C)C)nc2c1

bond	radicals formed	bond dissociation enthalpy (kcal/mol)
C-H	CSc1[c]c2nc(N(C)C)ccc2cc1 + [H]	114.2
C-H	CSc1[c]cc2ccc(N(C)C)nc2c1 + [H]	113.8
C-H	CSc1c[c]c2ccc(N(C)C)nc2c1 + [H]	112.5
C-H	CSc1ccc2[c]cc(N(C)C)nc2c1 + [H]	112.2
C-H	CSc1ccc2c[c]c(N(C)C)nc2c1 + [H]	110.8
C-N	CSc1ccc2cc[c]nc2c1 + C[N]C	95.9
C-H	[CH2]Sc1ccc2ccc(N(C)C)nc2c1 + [H]	94.3
C-H	[CH2]N(C)c1ccc2ccc(SC)cc2n1 + [H]	90.3
C-S	C[S] + CN(C)c1ccc2cc[c]cc2n1	87.2
C-N	C[N]c1ccc2ccc(SC)cc2n1 + [CH3]	74.4
C-S	[CH3] + CN(C)c1ccc2ccc([S])cc2n1	67.9